Calculated heats of reaction (gas phase, 298.15 K, machine-learned potential, ±0.7 kcal/mol):

reaction: ΔH (kcal/mol) | ΔG (kcal/mol) | log10 K
C#CC(CC(C)=O)(OC)OC + hydrogen cyanide, C#N → C#CC(CC(C)(O)C#N)(OC)OC: -11.1 | 0.7 | -0.5
C#Cc1cnccc1C(C)(C)C + chlorine, ClCl → C#Cc1cnccc1C(C)(C)CCl + hydrogen chloride, Cl: -28.6 | -28.0 | 20.5
C=Cc1cc(OC(C)=O)c(CO)o1 + hydrogen, [H][H] → CCc1cc(OC(C)=O)c(CO)o1: -27.6 | -19.3 | 14.1
O=C(CCl)OCCl + chlorine, ClCl → O=C(CCl)OC(Cl)Cl + hydrogen chloride, Cl: -25.3 | -24.8 | 18.2
CN(C)CC(C)(C)C(F)(F)F + methane, C → CC(C)(C)C(F)(F)F + trimethylamine, CN(C)C: 0.8 | 0.0 | -0.0
O=C(Nc1ccccc1)Nc1ccncn1 + water, O → Nc1ccncn1 + O=C(O)Nc1ccccc1: 1.6 | -0.5 | 0.4